A relaxed molecule, calculated positions (Å). Atoms in no particular order

H1: at (0.703, -1.850, 2.634)
C2: at (-0.115, 2.596, 0.344)
S3: at (0.281, 2.496, -1.409)
C4: at (-0.792, -0.166, -2.054)
O5: at (0.811, -2.099, 0.575)
O6: at (-0.837, -0.612, 0.932)
O7: at (-0.748, 3.253, -2.141)
H8: at (-1.588, -0.516, -2.680)
C9: at (-0.099, 0.788, -1.532)
H10: at (0.527, 1.914, 0.896)
H11: at (0.073, 3.626, 0.637)
H12: at (-1.160, 2.331, 0.478)
H13: at (1.265, -3.429, 2.019)
H14: at (-0.465, -2.990, 1.948)
C15: at (0.339, -0.604, -1.158)
H16: at (1.233, -1.040, -1.590)
C17: at (0.555, -2.622, 1.883)
C18: at (0.017, -1.079, 0.220)

Bonds of each atom but hydrogen, with their lengths:
C2: S3 1.800, H10 1.087, H11 1.087, H12 1.086
S3: C2 1.800, O7 1.472, C9 1.754
C4: H8 1.071, C9 1.290, C15 1.508
O5: C17 1.432, C18 1.340
O6: C18 1.206
O7: S3 1.472
C9: S3 1.754, C4 1.290, C15 1.506
C15: C4 1.508, C9 1.506, H16 1.084, C18 1.493
C17: H1 1.087, O5 1.432, H13 1.083, H14 1.086
C18: O5 1.340, O6 1.206, C15 1.493

Double bonds: S3=O7, C4=C9, O6=C18

SMILES: COC(=O)[C@H]1C=C1[S@](C)=O

Atoms in the order of the SMILES: C17, O5, C18, O6, C15, C4, C9, S3, C2, O7